**Computed tautomers (isolated molecules, 298.15 K, ±1.7 kJ/mol)**

| tautomer A | tautomer B | ΔH (A to B) (kJ/mol) | ΔG (A to B) (kJ/mol) |
| --- | --- | --- | --- |
| CC1CCC(=O)C(C)C1 | CC1CC=C(O)C(C)C1 | 44.0 | 44.4 |
| CC1CCC(=O)C(C)C1 | CC1=C(O)CCC(C)C1 | 39.5 | 37.5 |
| CC1CCC(=O)C(CO)C1 | CC1CC=C(O)C(CO)C1 | 46.1 | 46.0 |
| CC1CCC(=O)C(CO)C1 | CC1CCC(O)=C(CO)C1 | 39.7 | 38.8 |
| CC1CCC(=O)C(N(C)C)C1 | CC1CC=C(O)C(N(C)C)C1 | 27.2 | 28.4 |
| CC1CCC(=O)C(N(C)C)C1 | CC1CCC(O)=C(N(C)C)C1 | 17.6 | 16.5 |
| CC1CCC(=O)C(N)C1 | CC1CCC(O)C(=N)C1 | 14.9 | 18.5 |
| CC1CCC(=O)C(N)C1 | CC1CCC(O)=C(N)C1 | 24.0 | 25.6 |
| CC1CCC(=O)C(N)C1 | CC1CC=C(O)C(N)C1 | 35.3 | 38.3 |
| CC1CCC(=O)C(N)C1 | CC1C=C(N)C(O)CC1 | 39.1 | 41.2 |